## Bonds broken and formed, calculated (gas phase, 298.15 K, bond dissociation enthalpies in kcal/mol, machine-learned potential, ±0.5 kcal/mol)

C=CCNCSC + ammonia, N → CSCNCN + ethylene, C=C; broken C-C in C=CCNCSC 93.9, N-H in ammonia, N 107.2; formed C-N in CSCNCN 82.3, C-H in ethylene, C=C 110.5; ΔH 201.1 - 192.8 = 8.3 kcal/mol

CC(=O)CNCBr + hydrogen bromide, Br → BrCBr + CC(=O)CN; broken C-N in CC(=O)CNCBr 88.4, Br-H in hydrogen bromide, Br 87.2; formed C-Br in BrCBr 65.5, N-H in CC(=O)CN 100.3; ΔH 175.6 - 165.8 = 9.8 kcal/mol